Enthalpies of homolysis (calculated, isolated molecules, 298.15 K, ±0.03 eV)

O=C(Nc1ncsn1)c1cccc(SC23CCCC2COC3)c1

bond	radicals formed	enthalpy of homolysis (eV)
C-N	O=[C]c1cccc(SC23CCCC2COC3)c1 + [NH]c1ncsn1	3.739
C-N	[NH]C(=O)c1cccc(SC23CCCC2COC3)c1 + [c]1ncsn1	4.801
C-C	O=[C]Nc1ncsn1 + [c]1cccc(SC23CCCC2COC3)c1	4.331
C-S	O=C(Nc1ncsn1)c1c[c]ccc1 + [S]C12CCCC1COC2	3.803
C-S	O=C(Nc1ncsn1)c1cccc([S])c1 + C1C[C]2COCC2C1	3.058
N-H	O=C([N]c1ncsn1)c1cccc(SC23CCCC2COC3)c1 + hydrogen atom, [H]	4.305
C-H	O=C(Nc1n[c]sn1)c1cccc(SC23CCCC2COC3)c1 + hydrogen atom, [H]	4.909
C-H	O=C(Nc1ncsn1)c1[c]ccc(SC23CCCC2COC3)c1 + hydrogen atom, [H]	4.881
C-H	O=C(Nc1ncsn1)c1c[c]cc(SC23CCCC2COC3)c1 + hydrogen atom, [H]	4.831
C-H	O=C(Nc1ncsn1)c1cc[c]c(SC23CCCC2COC3)c1 + hydrogen atom, [H]	4.915
C-H	O=C(Nc1ncsn1)c1cccc(SC23[CH]CCC2COC3)c1 + hydrogen atom, [H]	4.179
C-H	O=C(Nc1ncsn1)c1cccc(SC23C[CH]CC2COC3)c1 + hydrogen atom, [H]	4.337
C-H	O=C(Nc1ncsn1)c1cccc(SC23CC[CH]C2COC3)c1 + hydrogen atom, [H]	4.257
C-H	O=C(Nc1ncsn1)c1cccc(SC23CCC[C]2COC3)c1 + hydrogen atom, [H]	4.243
C-H	O=C(Nc1ncsn1)c1cccc(SC23CCCC2[CH]OC3)c1 + hydrogen atom, [H]	4.053
C-H	O=C(Nc1ncsn1)c1cccc(SC23[CH]OCC2CCC3)c1 + hydrogen atom, [H]	4.021
C-H	O=C(Nc1ncsn1)c1[c]c(SC23CCCC2COC3)ccc1 + hydrogen atom, [H]	4.666

COc1cc(OCc2cccc3cncc(OC)c23)ccc1NO

bond	radicals formed	enthalpy of homolysis (eV)
C-O	methyl radical, [CH3] + COc1cncc2cccc(COc3ccc(NO)c([O])c3)c12	2.369
C-O	methoxy radical, C[O] + COc1cncc2cccc(COc3c[c]c(NO)cc3)c12	4.451
C-O	COc1c[c]ccc1NO + COc1cncc2cccc(C[O])c12	4.386
C-O	COc1cc([O])ccc1NO + [CH2]c1cccc2cncc(OC)c12	2.025
C-C	[CH2]Oc1ccc(NO)c(OC)c1 + COc1cncc2ccc[c]c12	4.315
C-O	COc1cc(OCc2cccc3cnc[c]c23)ccc1NO + methoxy radical, C[O]	4.310
C-O	COc1cc(OCc2cccc3cncc([O])c23)ccc1NO + methyl radical, [CH3]	2.517
C-N	COc1[c]ccc(OCc2cccc3cncc(OC)c23)c1 + [NH]O	3.658
N-O	COc1cc(OCc2cccc3cncc(OC)c23)ccc1[NH] + hydroxyl radical, [OH]	1.981
C-H	[CH2]Oc1cc(OCc2cccc3cncc(OC)c23)ccc1NO + hydrogen atom, [H]	4.241
C-H	COc1[c]c(OCc2cccc3cncc(OC)c23)ccc1NO + hydrogen atom, [H]	4.883
C-H	COc1cc(O[CH]c2cccc3cncc(OC)c23)ccc1NO + hydrogen atom, [H]	3.573
C-H	COc1cc(OCc2[c]ccc3cncc(OC)c23)ccc1NO + hydrogen atom, [H]	4.910
C-H	COc1cc(OCc2c[c]cc3cncc(OC)c23)ccc1NO + hydrogen atom, [H]	4.892
C-H	COc1cc(OCc2cc[c]c3cncc(OC)c23)ccc1NO + hydrogen atom, [H]	4.935
C-H	COc1cc(OCc2cccc3[c]ncc(OC)c23)ccc1NO + hydrogen atom, [H]	4.636
C-H	COc1cc(OCc2cccc3cn[c]c(OC)c23)ccc1NO + hydrogen atom, [H]	4.636
C-H	[CH2]Oc1cncc2cccc(COc3ccc(NO)c(OC)c3)c12 + hydrogen atom, [H]	4.247
C-H	COc1cc(OCc2cccc3cncc(OC)c23)[c]cc1NO + hydrogen atom, [H]	4.924
C-H	COc1cc(OCc2cccc3cncc(OC)c23)c[c]c1NO + hydrogen atom, [H]	4.949
N-H	COc1cc(OCc2cccc3cncc(OC)c23)ccc1[N]O + hydrogen atom, [H]	3.227
O-H	COc1cc(OCc2cccc3cncc(OC)c23)ccc1N[O] + hydrogen atom, [H]	3.045